Geometry (calculated, gas phase, Å, at the energy minimum)

[N-]=[N+]=NC(=O)c1ncccc1O, C6H4N4O2

Rotational constants (GHz): 2.219, 0.628, 0.489

16
[N-]=[N+]=NC(=O)c1ncccc1O
N 3.74 -0.57 2.94
N 3.05 -0.38 2.08
N 2.40 -0.12 1.05
C 1.02 -0.29 1.26
O 0.55 -0.63 2.34
C 0.19 -0.01 0.08
N 0.81 0.37 -1.05
C 0.07 0.62 -2.12
C -1.33 0.51 -2.12
C -1.97 0.13 -0.96
C -1.21 -0.14 0.18
O -1.84 -0.52 1.29
H 0.60 0.92 -3.01
H -1.88 0.73 -3.02
H -3.04 0.03 -0.91
H -1.16 -0.66 1.98

2-azidopyridine, [N-]=[N+]=Nc1ccccn1, C5H4N4

Rotational constants (GHz): 4.972, 1.169, 0.947

13
[N-]=[N+]=Nc1ccccn1
N -2.05 3.26 -0.75
N -1.08 2.68 -0.68
N 0.05 2.16 -0.66
C 0.05 0.81 -0.25
C 1.29 0.17 -0.20
C 1.31 -1.16 0.19
C 0.11 -1.79 0.53
C -1.06 -1.05 0.45
N -1.10 0.23 0.07
H 2.18 0.71 -0.48
H 2.24 -1.69 0.24
H 0.09 -2.82 0.84
H -2.01 -1.50 0.70

[N-]=[N+]=Nc1ncccc1Cc1ccccc1, C12H10N4

Rotational constants (GHz): 1.216, 0.281, 0.248

26
[N-]=[N+]=Nc1ncccc1Cc1ccccc1
N -1.64 2.24 -4.92
N -1.41 1.87 -3.88
N -1.27 1.56 -2.68
C -0.25 0.60 -2.46
N 0.42 0.14 -3.50
C 1.38 -0.77 -3.26
C 1.68 -1.23 -1.99
C 0.95 -0.73 -0.91
C -0.05 0.21 -1.13
C -0.89 0.81 -0.03
C -0.56 0.30 1.34
C 0.44 0.92 2.10
C 0.78 0.42 3.36
C 0.13 -0.70 3.87
C -0.86 -1.32 3.12
C -1.20 -0.82 1.87
H 1.92 -1.12 -4.13
H 2.46 -1.96 -1.85
H 1.15 -1.07 0.09
H -0.78 1.89 -0.06
H -1.94 0.61 -0.25
H 0.94 1.79 1.71
H 1.55 0.92 3.94
H 0.40 -1.08 4.84
H -1.37 -2.19 3.51
H -1.97 -1.31 1.28

3-silylpyridine, [SiH3]c1cccnc1, C5H7NSi

Rotational constants (GHz): 5.546, 1.529, 1.215

14
[SiH3]c1cccnc1
Si -1.74 0.83 1.29
C -0.38 0.09 0.27
C 0.66 0.86 -0.26
C 1.64 0.25 -1.03
C 1.56 -1.13 -1.24
N 0.59 -1.89 -0.75
C -0.35 -1.28 -0.01
H -1.17 1.83 2.22
H -2.42 -0.23 2.05
H -2.74 1.51 0.43
H 0.70 1.92 -0.08
H 2.46 0.81 -1.45
H 2.31 -1.63 -1.83
H -1.12 -1.94 0.38